# Geometry, computed (isolated molecules, Å, at the energy minimum)

43
C13H21BN2O5S
H -1.428 -1.358 0.071
O -0.300 -3.191 -0.772
C -0.398 0.409 0.601
H 0.451 1.809 -0.833
H -0.538 3.508 -2.016
H 0.118 -4.041 -0.919
H 0.767 2.184 0.842
H -0.761 1.038 -2.570
H -1.371 1.139 3.876
H 3.212 -4.017 2.838
H 5.429 -3.087 1.488
H -1.419 -0.609 2.159
H -0.692 2.311 2.759
O 2.342 0.449 -0.395
C 3.339 -3.175 2.183
H -2.230 0.541 -3.343
N 2.316 -2.327 1.874
S -1.342 3.041 0.175
O 0.769 -0.343 1.066
C -1.289 0.428 1.844
C -1.057 -0.485 -0.469
C -1.844 1.017 -2.443
H 1.361 -2.372 2.180
C 1.978 -0.309 0.459
C 0.006 1.818 0.156
H -2.853 0.689 -0.541
C -2.224 0.134 -1.237
H 1.897 -1.736 -2.533
C -0.734 1.250 3.000
H -2.270 0.806 1.559
B 0.355 -2.203 -1.456
O -0.070 -0.911 -1.397
O 1.450 -2.518 -2.203
H -3.405 2.442 -2.002
C 2.815 -1.385 1.028
C -2.384 2.445 -2.391
N 4.092 -1.580 0.780
C -1.536 3.415 -1.584
H -2.826 -0.702 -1.596
H -2.437 2.841 -3.408
H 0.269 0.920 3.267
C 4.428 -2.692 1.499
H -1.986 4.408 -1.597

Structure: CC[C@]1(OC(=O)c2ncc[nH]2)CSCCCC[C@H]1OB(O)O

43
C13H21BN2O5S
H -0.104 -0.573 -1.600
C -0.109 -3.526 -0.382
C -0.088 -1.323 1.406
H -0.149 2.903 1.413
O -1.076 0.682 0.322
H 2.144 -2.084 -0.474
C 0.103 0.138 0.969
H 0.603 -3.880 0.365
H 1.590 2.620 1.333
C 1.598 -1.911 -1.403
N -3.032 1.572 -1.226
H -2.123 1.548 -1.650
H 0.827 2.985 2.873
H -6.202 2.048 -0.847
H 4.272 2.043 -1.230
H -0.763 -4.364 -0.623
H 0.892 -1.800 1.427
O -2.479 0.135 2.019
C 0.617 -3.058 -1.632
H -0.488 -1.330 2.416
N -4.589 1.284 0.325
H 1.334 0.525 2.657
H -0.369 0.860 2.912
H -4.260 2.398 -2.773
C 0.966 -0.505 -1.403
O 3.425 1.651 -1.017
C 1.155 0.330 -0.133
C -5.152 1.823 -0.798
H 2.350 -1.944 -2.192
H 1.094 1.380 -0.420
C -2.279 0.591 0.928
H 4.706 -0.154 1.256
O 2.431 0.088 0.456
B 3.533 0.742 -0.005
H 1.165 -3.920 -2.023
H -0.112 -2.777 -2.395
C -4.203 2.009 -1.774
S -1.218 -2.341 0.419
C 0.450 0.975 2.204
C -3.314 1.144 0.036
O 4.755 0.493 0.552
H 1.404 0.071 -2.218
C 0.696 2.453 1.932

Structure: CC[C@]1(OC(=O)c2ncc[nH]2)CSCCCC[C@@H]1OB(O)O

45
C14H22ClF5N2O
H 1.294 -3.763 -0.448
H -1.890 2.942 4.207
H -0.288 1.667 -1.508
H -0.038 -0.880 -2.449
H -0.092 -3.466 -1.472
H -1.490 3.424 2.566
H 0.034 0.479 -4.835
C 0.972 -0.751 -2.046
H -0.949 -1.795 -0.090
H 0.266 1.922 3.360
H -2.742 2.209 2.856
H 0.599 -0.860 2.629
C 0.645 -0.155 1.800
H -1.468 2.264 0.576
H 1.490 0.508 1.999
C 1.573 -2.138 -1.826
H 2.572 -2.021 -1.402
H 1.950 -1.268 0.592
H -0.751 1.191 -3.578
C 0.689 -2.972 -0.891
C 0.925 -0.898 0.491
F -3.127 -0.165 3.300
C -2.399 -0.814 2.382
H 1.929 1.817 -3.935
C -1.773 2.576 3.188
C 1.752 0.015 -3.100
F -1.551 -1.596 3.061
N 0.037 1.272 -4.204
H -0.890 0.747 3.929
C -0.710 1.486 3.148
F 3.029 0.223 -2.695
C -0.546 1.689 0.604
O -1.808 -0.002 1.504
N 1.226 1.293 -3.431
C 0.894 0.051 -0.722
F 1.856 -0.772 -4.234
F -3.229 -1.602 1.709
H -1.245 0.330 -0.857
C 0.048 -2.118 0.215
H 1.697 -2.649 -2.778
C -0.351 0.938 -0.701
C -0.583 0.749 1.818
H -0.085 -2.708 1.122
H 1.769 0.702 -0.664
Cl 0.763 2.900 0.810

Structure: CC[C@]1(OC(F)(F)F)C[C@H]2CCC[C@H](C(F)(F)NN)[C@H]2C[C@@H]1Cl